# Calculated electron affinities of radicals (gas phase, 298.15 K, from a machine-learned potential, ±0.03 eV)

{"radical": "[CH2]C(=O)C=CC(=C)c1ccc(N)cc1", "anion": "C=C(C=CC([CH2-])=O)c1ccc(N)cc1", "electron_affinity_ev": 2.096}
{"radical": "C=C(C=CC(C)=O)c1ccc([NH])cc1", "anion": "C=C(C=CC(C)=O)c1ccc([NH-])cc1", "electron_affinity_ev": 2.040}
{"radical": "[CH2]S(=O)CCC(Br)c1ccc(F)cc1", "anion": "[CH2-]S(=O)CCC(Br)c1ccc(F)cc1", "electron_affinity_ev": 2.187}
{"radical": "CS(=O)[CH]CC(Br)c1ccc(F)cc1", "anion": "CS(=O)[CH-]CC(Br)c1ccc(F)cc1", "electron_affinity_ev": 2.174}
{"radical": "[CH2]S(=O)(=O)C1CCC(=O)C(C2CC2)C1", "anion": "[CH2-]S(=O)(=O)C1CCC(=O)C(C2CC2)C1", "electron_affinity_ev": 2.604}
{"radical": "CS(=O)(=O)[C]1CCC(=O)C(C2CC2)C1", "anion": "CS(=O)(=O)[C-]1CCC(=O)C(C2CC2)C1", "electron_affinity_ev": 2.177}
{"radical": "CS(=O)(=O)C1C[CH]C(=O)C(C2CC2)C1", "anion": "CS(=O)(=O)C1C[CH-]C(=O)C(C2CC2)C1", "electron_affinity_ev": 2.141}
{"radical": "CS(=O)(=O)C1CCC(=O)[C](C2CC2)C1", "anion": "CS(=O)(=O)C1CCC(=O)[C-](C2CC2)C1", "electron_affinity_ev": 1.935}
{"radical": "CN(C)c1cccc2cc([S])[nH]c12", "anion": "CN(C)c1cccc2cc([S-])[nH]c12", "electron_affinity_ev": 2.338}
{"radical": "CN(C)c1cccc2c1[N]C(S)=C2", "anion": "CN(C)c1cccc2cc(S)[n-]c12", "electron_affinity_ev": 2.521}